**Reaction enthalpies from bond strengths, computed (gas phase, 298.15 K, bond dissociation enthalpies in kcal/mol, ±0.5 kcal/mol)**

CNC(=O)OCC(N)=O + [H][H] → NC=O + CNC(=O)OC: ΔH -2.5 kcal/mol
  broken: C-C in CNC(=O)OCC(N)=O 86.2, H-H in [H][H] 104.1
  formed: C-H in NC=O 93.8, C-H in CNC(=O)OC 99.0

C=CCC(O)C=COC + [H][H] → COC=CC(C)O + C=C: ΔH -6.1 kcal/mol
  broken: C-C in C=CCC(O)C=COC 101.7, H-H in [H][H] 104.1
  formed: C-H in COC=CC(C)O 101.4, C-H in C=C 110.5

CC(C)CC(C)CO + O → CC(C)CC(C)O + CO: ΔH 11.9 kcal/mol
  broken: C-C in CC(C)CC(C)CO 84.4, O-H in O 118.6
  formed: C-O in CC(C)CC(C)O 95.1, C-H in CO 96.0